Enthalpies of homolysis, calculated (gas phase, 298.15 K, some bonds left out, ±1.9 kJ/mol)

**OCc1cn[nH]c1**

bond	radicals formed	enthalpy of homolysis (kJ/mol)
C-H	OCc1[c][nH]nc1 + hydrogen atom ([H])	500
C-H	OCc1[c]n[nH]c1 + hydrogen atom ([H])	492
N-H	OCC1=C[N]N=C1 + hydrogen atom ([H])	450
C-C	[CH2]O + [c]1cn[nH]c1	445
O-H	[O]Cc1cn[nH]c1 + hydrogen atom ([H])	440
C-H	O[CH]c1cn[nH]c1 + hydrogen atom ([H])	361
C-O	hydroxyl radical ([OH]) + [CH2]c1cn[nH]c1	347

**CC(C)C(C)O[N+](=O)[O-]**

bond	radicals formed	enthalpy of homolysis (kJ/mol)
C-H	[CH2]C(O[N+](=O)[O-])C(C)C + hydrogen atom ([H])	428
C-H	[CH2]C(C)C(C)O[N+](=O)[O-] + hydrogen atom ([H])	427
C-H	C[C](C)C(C)O[N+](=O)[O-] + hydrogen atom ([H])	406
C-C	methyl radical ([CH3]) + C[CH]C(C)O[N+](=O)[O-]	370
C-O	C[CH]C(C)C + [O][N+](=O)[O-]	354
N-O	CC(C)C(C)[O] + O=[N+][O-]	178

**O=C(CCCl)C(O)S**

bond	radicals formed	enthalpy of homolysis (kJ/mol)
O-H	[O]C(S)C(=O)CCCl + hydrogen atom ([H])	443
C-H	O=C(C[CH]Cl)C(O)S + hydrogen atom ([H])	408
C-H	O=C([CH]CCl)C(O)S + hydrogen atom ([H])	387
S-H	O=C(CCCl)C(O)[S] + hydrogen atom ([H])	366
C-C	O=[C]C(O)S + [CH2]CCl	362
C-Cl	[CH2]CC(=O)C(O)S + chlorine atom ([Cl])	350
C-C	[CH2]C(=O)C(O)S + [CH2]Cl	342
C-H	O=C(CCCl)[C](O)S + hydrogen atom ([H])	334
C-O	O=C([CH]S)CCCl + hydroxyl radical ([OH])	328
C-C	O=[C]CCCl + O[CH]S	328
C-S	O=C([CH]O)CCCl + sulfanyl radical ([SH])	234

**Cc1cscc1Cl**

bond	radicals formed	enthalpy of homolysis (kJ/mol)
C-H	Cc1cs[c]c1Cl + hydrogen atom ([H])	500
C-H	Cc1[c]scc1Cl + hydrogen atom ([H])	493
C-C	methyl radical ([CH3]) + Clc1[c]csc1	455
C-Cl	Cc1[c]csc1 + chlorine atom ([Cl])	413
C-H	[CH2]c1cscc1Cl + hydrogen atom ([H])	379

**C=CC1CC1COC**

bond	radicals formed	enthalpy of homolysis (kJ/mol)
C-H	[CH]=CC1CC1COC + hydrogen atom ([H])	469
C-C	vinyl radical ([CH]=C) + COCC1[CH]C1	460
C-H	C=CC1[CH]C1COC + hydrogen atom ([H])	456
C-H	C=CC1C[C]1COC + hydrogen atom ([H])	447
C-H	C=[C]C1CC1COC + hydrogen atom ([H])	447
C-H	[CH2]OCC1CC1C=C + hydrogen atom ([H])	402
C-H	C=C[C]1CC1COC + hydrogen atom ([H])	397
C-C	C=CC1[CH]C1 + [CH2]OC	395
C-H	C=CC1CC1[CH]OC + hydrogen atom ([H])	391
C-O	C=CC1CC1C[O] + methyl radical ([CH3])	353
C-O	[CH2]C1CC1C=C + methoxy radical (C[O])	341

**C=CC=CC=CC1CC1**

bond	radicals formed	enthalpy of homolysis (kJ/mol)
C-C	vinyl radical ([CH]=C) + [CH]=CC=CC1CC1	495
C-C	[CH]=CC=C + [CH]=CC1CC1	492
C-H	[CH]=CC=CC=CC1CC1 + hydrogen atom ([H])	468
C-C	[CH]=CC=CC=C + [CH]1CC1	465
C-H	C=CC=CC=CC1[CH]C1 + hydrogen atom ([H])	453
C-H	C=CC=CC=[C]C1CC1 + hydrogen atom ([H])	449
C-H	C=C[C]=CC=CC1CC1 + hydrogen atom ([H])	440
C-H	C=CC=[C]C=CC1CC1 + hydrogen atom ([H])	424
C-H	C=CC=C[C]=CC1CC1 + hydrogen atom ([H])	404
C-H	C=[C]C=CC=CC1CC1 + hydrogen atom ([H])	403
C-H	C=CC=CC=C[C]1CC1 + hydrogen atom ([H])	362